Calculated conformers (isolated molecules, atoms numbered as in the SMILES, hydrogens last, machine-learned potential, ±0.4 kJ/mol):

**FC(F)(F)O[C@H]1C[C@H](Br)[C@@H](C(F)(F)F)c2c1n[nH]c2OCN1CC1**

| conformer | shape | ΔE (kJ/mol) |
| --- | --- | --- |
| 1 | F1-C2-O5-C6 -178°; C2-O5-C6-C7 111°; C8-C10-C11-F12 -177°; N18-C19-O20-C21 -43°; C19-O20-C21-N22 71°; hydrogen bond N18-H···N22 2.21 Å | 0.00 |
| 2 | F1-C2-O5-C6 62°; C2-O5-C6-C7 107°; C8-C10-C11-F12 -58°; N18-C19-O20-C21 32°; C19-O20-C21-N22 -69°; hydrogen bond N18-H···N22 2.18 Å | 0.81 |
| 3 | F1-C2-O5-C6 -39°; C2-O5-C6-C7 -51°; C8-C10-C11-F12 -178°; N18-C19-O20-C21 -39°; C19-O20-C21-N22 71°; hydrogen bond N18-H···N22 2.20 Å | 9.67 |

**FC(F)(F)O[C@H]1C[C@@H](Br)[C@H](C(F)(F)F)c2c1n[nH]c2OCN1CC1**

| conformer | shape | ΔE (kJ/mol) |
| --- | --- | --- |
| 1 | F1-C2-O5-C6 62°; C2-O5-C6-C7 100°; C8-C10-C11-F12 -63°; N18-C19-O20-C21 40°; C19-O20-C21-N22 -70°; hydrogen bond N18-H···N22 2.19 Å | 0.00 |
| 2 | F1-C2-O5-C6 -58°; C2-O5-C6-C7 100°; C8-C10-C11-F12 58°; N18-C19-O20-C21 -34°; C19-O20-C21-N22 70°; hydrogen bond N18-H···N22 2.18 Å | 0.45 |
| 3 | F1-C2-O5-C6 85°; C2-O5-C6-C7 171°; C8-C10-C11-F12 178°; N18-C19-O20-C21 42°; C19-O20-C21-N22 -71°; hydrogen bond N18-H···N22 2.20 Å | 5.51 |
| 4 | F1-C2-O5-C6 179°; C2-O5-C6-C7 119°; C8-C10-C11-F12 58°; N18-C19-O20-C21 42°; C19-O20-C21-N22 -71°; hydrogen bond N18-H···N22 2.19 Å | 7.72 |
| 5 | F1-C2-O5-C6 178°; C2-O5-C6-C7 126°; C8-C10-C11-F12 178°; N18-C19-O20-C21 41°; C19-O20-C21-N22 -71°; hydrogen bond N18-H···N22 2.18 Å | 7.82 |